Computed conformers (gas phase, atoms numbered as in the SMILES, hydrogens last, ±0.004 eV)

CC(C)(C)[C@@H]1C[C@@]2(S(C)(=O)=O)OC[C@@H](O)C[C@H]2C[C@@H]1C(C)(C)C

| conformer | shape | ΔE (eV) |
| --- | --- | --- |
| 1 | C1-C2-C5-C6 178°; C6-C7-S8-C9 58°; C13-C14-O15-H42 175°; C18-C19-C20-C21 -89°; C2 on C5 equatorial; S8 on C7 equatorial; O12 on C7 axial; C16 on C17 equatorial; C20 on C19 axial; C6 on C7 equatorial; S8 on C7 axial; O15 on C14 axial; C18 on C17 axial | 0.000 |
| 2 | C1-C2-C5-C6 -67°; C6-C7-S8-C9 60°; C13-C14-O15-H42 37°; C18-C19-C20-C21 148°; C2 on C5 equatorial; S8 on C7 equatorial; O12 on C7 axial; C16 on C17 equatorial; C20 on C19 axial; C6 on C7 equatorial; S8 on C7 axial; O15 on C14 axial; C18 on C17 axial | 0.034 |
| 3 | C1-C2-C5-C6 -75°; C6-C7-S8-C9 64°; C13-C14-O15-H42 37°; C18-C19-C20-C21 -37° | 0.088 |
| 4 | C1-C2-C5-C6 -67°; C6-C7-S8-C9 -62°; C13-C14-O15-H42 -58°; C18-C19-C20-C21 34°; C2 on C5 equatorial; S8 on C7 equatorial; O12 on C7 axial; C16 on C17 equatorial; C20 on C19 axial; C6 on C7 equatorial; S8 on C7 axial; O15 on C14 axial; C18 on C17 axial | 0.181 |

CC(C)(C)[C@@H]1C[C@H]2C[C@@H](O)CO[C@@]2(S(C)(=O)=O)C[C@H]1C(C)(C)C

| conformer | shape | ΔE (eV) |
| --- | --- | --- |
| 1 | C1-C2-C5-C6 70°; C8-C9-O10-H40 -159°; O12-C13-S14-C15 57°; C18-C19-C20-C21 -40° | 0.000 |
| 2 | C1-C2-C5-C6 -51°; C8-C9-O10-H40 55°; O12-C13-S14-C15 56°; C18-C19-C20-C21 83° | 0.010 |
| 3 | C1-C2-C5-C6 81°; C8-C9-O10-H40 175°; O12-C13-S14-C15 39°; C18-C19-C20-C21 70° | 0.013 |
| 4 | C1-C2-C5-C6 -153°; C8-C9-O10-H40 63°; O12-C13-S14-C15 51°; C18-C19-C20-C21 -40° | 0.168 |
| 5 | C1-C2-C5-C6 84°; C8-C9-O10-H40 49°; O12-C13-S14-C15 40°; C18-C19-C20-C21 83°; C2 on C5 equatorial; C8 on C7 axial; O12 on C13 equatorial; S14 on C13 axial; C20 on C19 equatorial; C6 on C7 equatorial; O10 on C9 equatorial; S14 on C13 equatorial; C18 on C13 axial | 0.188 |

CC(C)(C)[C@@H]1C[C@@H]2C[C@@H](S(C)(=O)=O)N[C@@H]2C1

| conformer | shape | ΔE (eV) |
| --- | --- | --- |
| 1 | C1-C2-C5-C6 61°; C8-C9-S10-C11 -176° | 0.000 |
| 2 | C1-C2-C5-C6 -64°; C8-C9-S10-C11 -80° | 0.005 |
| 3 | C1-C2-C5-C6 180°; C8-C9-S10-C11 59° | 0.013 |
| 4 | C1-C2-C5-C6 -180°; C8-C9-S10-C11 46° | 0.053 |

CC(C)(C)[C@@H]1C[C@@H]2C[C@H](S(C)(=O)=O)N[C@@H]2C1

| conformer | shape | ΔE (eV) |
| --- | --- | --- |
| 1 | C1-C2-C5-C6 64°; C8-C9-S10-C11 173° | 0.000 |
| 2 | C1-C2-C5-C6 57°; C8-C9-S10-C11 -62° | 0.000 |
| 3 | C1-C2-C5-C6 65°; C8-C9-S10-C11 -168° | 0.022 |
| 4 | C1-C2-C5-C6 -59°; C8-C9-S10-C11 -59° | 0.022 |

CC(C)(C)[C@@H]1C[C@@H]2CC[C@@H]3CCN[C@@]321

| conformer | shape | ΔE (eV) |
| --- | --- | --- |
| 1 | C1-C2-C5-C6 -81° | 0.000 |
| 2 | C1-C2-C5-C6 170° | 0.031 |

CC(C)(C)[C@@H]1C[C@@H]2CC[C@@H]3CCN[C@]321

| conformer | shape | ΔE (eV) |
| --- | --- | --- |
| 1 | C1-C2-C5-C6 -175° | 0.000 |
| 2 | C1-C2-C5-C6 -57° | 0.073 |